Conformers of COCSC(=O)[C@@H]1[C@@H](Cl)C[C@H](F)[C@]1(C=O)OC(=O)c1conc1C, calculated (gas phase, atoms numbered as in the SMILES, hydrogens last, machine-learned potential, ±0.4 kJ/mol)

conformer  shape                                                                                         relative energy (kJ/mol)
1          C1-O2-C3-S4 -72°; O2-C3-S4-C5 100°; C3-S4-C5-O6 5°; S4-C5-C7-C8 -158°; C11-C13-C14-O15 34°    0.0
2          C1-O2-C3-S4 169°; O2-C3-S4-C5 -80°; C3-S4-C5-O6 -11°; S4-C5-C7-C8 -11°; C11-C13-C14-O15 36°   7.7
3          C1-O2-C3-S4 171°; O2-C3-S4-C5 -82°; C3-S4-C5-O6 -8°; S4-C5-C7-C8 -2°; C11-C13-C14-O15 34°     8.0
4          C1-O2-C3-S4 169°; O2-C3-S4-C5 -83°; C3-S4-C5-O6 -3°; S4-C5-C7-C8 -128°; C11-C13-C14-O15 177°  13.2